Bond lengths and angles (calculated, isolated molecules, atoms numbered as in the SMILES, hydrogens last)

**OC(O)(CCc1ccccc1)c1ccco1**

bond: length (Å)
- O1-C2: 1.413
- C2-O3: 1.404
- C2-C4: 1.529
- C4-C5: 1.532
- C5-C6: 1.507
- C6:C7: 1.397
- C7:C8: 1.389
- C8:C9: 1.392
- C9:C10: 1.389
- C10:C11: 1.393
- C2-C12: 1.499
- C12:C13: 1.356
- C13:C14: 1.433
- C14:C15: 1.354
- C15:O16: 1.360
- C11:C6: 1.396
- O16:C12: 1.361

angle: value (degrees)
- O1-C2-O3: 111.0
- O1-C2-C4: 106.4
- O1-C2-C12: 110.9
- O3-C2-C4: 113.4
- O3-C2-C12: 104.3
- C4-C2-C12: 111.0
- C2-C4-C5: 115.0
- C4-C5-C6: 114.3
- C5-C6-C7: 120.5
- C5-C6-C11: 121.0
- C7-C6-C11: 118.5
- C6-C7-C8: 120.9
- C7-C8-C9: 120.1
- C8-C9-C10: 119.6

**Nc1ccc([C@@H](O)Cc2ccc(Cl)cc2)cc1**

bond: length (Å)
- N1-C2: 1.396
- C2:C3: 1.398
- C3:C4: 1.387
- C4:C5: 1.395
- C5-C6: 1.506
- C6-O7: 1.423
- C6-C8: 1.530
- C8-C9: 1.501
- C9:C10: 1.394
- C10:C11: 1.390
- C11:C12: 1.388
- C12-Cl13: 1.733
- C12:C14: 1.388
- C14:C15: 1.390
- C5:C16: 1.392
- C16:C17: 1.388
- C17:C2: 1.395
- C15:C9: 1.395

angle: value (degrees)
- N1-C2-C3: 120.6
- N1-C2-C17: 120.6
- C3-C2-C17: 118.7
- C2-C3-C4: 120.5
- C3-C4-C5: 121.0
- C4-C5-C6: 120.8
- C4-C5-C16: 118.3
- C6-C5-C16: 120.9
- C5-C6-O7: 112.3
- C5-C6-C8: 112.2
- O7-C6-C8: 105.5
- C6-C8-C9: 112.0
- C8-C9-C10: 120.6
- C8-C9-C15: 121.0

**CC(=O)Nc1ncccn1**

bond: length (Å)
- C1-C2: 1.499
- C2=O3: 1.213
- C2-N4: 1.391
- N4-C5: 1.380
- C5:N6: 1.342
- N6:C7: 1.328
- C7:C8: 1.389
- C8:C9: 1.383
- C9:N10: 1.335
- N10:C5: 1.331

angle: value (degrees)
- C1-C2-O3: 122.7
- C1-C2-N4: 119.7
- O3-C2-N4: 117.6
- C2-N4-C5: 133.1
- N4-C5-N6: 113.2
- N4-C5-N10: 120.0
- N6-C5-N10: 126.8
- C5-N6-C7: 115.9
- N6-C7-C8: 122.7
- C7-C8-C9: 116.0
- C8-C9-N10: 122.9
- C9-N10-C5: 115.7